Relaxed molecules: calculated positions (Å); atoms in no particular order

30
C12H15NOS
C -2.63 -3.85 -1.93
H -3.41 -4.41 -2.42
H 0.32 -4.27 -0.33
C 1.08 3.22 2.12
H 3.46 1.83 1.41
H 1.99 4.20 0.48
H 0.26 3.23 -0.23
H 0.16 -1.81 -0.20
C 0.47 2.05 1.43
C 2.98 0.96 0.97
H -1.00 -0.10 0.68
N 0.35 2.25 0.01
C -0.63 -2.38 -0.67
C -0.49 1.43 -0.74
H 2.78 1.14 -0.08
C -1.73 -1.74 -1.21
H 0.94 3.22 3.19
C -1.09 0.32 -0.32
H 2.23 4.98 2.14
H 3.63 0.10 1.08
H -0.62 1.73 -1.77
H -3.58 -1.94 -2.26
H -1.46 -5.58 -1.44
C -0.54 -3.77 -0.75
C -1.54 -4.51 -1.38
C 1.80 4.18 1.54
S 1.45 0.55 1.83
O -1.91 -0.38 -1.18
C -2.74 -2.47 -1.85
H -0.50 1.82 1.89

Bonds of each atom but hydrogen, with their lengths:
C1: H2 1.08, C25 1.39, C29 1.39
C4: C9 1.49, H17 1.08, C26 1.33
C9: C4 1.49, N12 1.44, S27 1.84, H30 1.10
C10: H5 1.09, H15 1.08, H20 1.08, S27 1.80
N12: H7 1.01, C9 1.44, C14 1.39
C13: H8 1.08, C16 1.38, C24 1.40
C14: N12 1.39, C18 1.33, H21 1.08
C16: C13 1.38, O28 1.37, C29 1.40
C18: H11 1.09, C14 1.33, O28 1.38
C24: H3 1.08, C13 1.40, C25 1.39
C25: C1 1.39, H23 1.07, C24 1.39
C26: C4 1.33, H6 1.08, H19 1.09
S27: C9 1.84, C10 1.80
O28: C16 1.37, C18 1.38
C29: C1 1.39, C16 1.40, H22 1.07

Double bonds: C4=C26, C14=C18
Aromatic bonds: C1:C25, C1:C29, C13:C16, C13:C24, C16:C29, C24:C25

SMILES: C=C[C@@H](N/C=C/Oc1ccccc1)SC

Atoms in the order of the SMILES: C26, C4, C9, N12, C14, C18, O28, C16, C29, C1, C25, C24, C13, S27, C10


11
C3H4N2O2
O 1.46 1.54 -1.23
H -0.41 0.81 -1.34
C -1.71 -0.78 -0.06
H -0.16 -1.86 0.83
N -2.62 -0.67 -0.77
C -0.53 -0.84 0.79
C 0.60 0.05 0.33
O 1.63 0.19 0.98
H 2.08 1.45 -0.48
N 0.46 0.66 -0.86
H -0.79 -0.54 1.81

Bonds of each atom but hydrogen, with their lengths:
O1: H9 0.98, N10 1.38
C3: N5 1.16, C6 1.46
N5: C3 1.16
C6: C3 1.46, H4 1.09, C7 1.51, H11 1.09
C7: C6 1.51, O8 1.23, N10 1.34
O8: C7 1.23
N10: O1 1.38, H2 1.00, C7 1.34

Double bond: C7=O8
Triple bond: C3#N5

SMILES: N#CCC(=O)NO

Atoms in the order of the SMILES: N5, C3, C6, C7, O8, N10, O1


16
C5H9NO
H -0.25 -3.14 1.07
H -0.77 2.09 -2.33
C -0.23 -0.63 0.29
H 0.47 1.28 0.87
H -0.67 -1.23 -0.50
O -1.34 1.47 -0.11
H 1.73 0.71 -1.20
H -1.90 1.12 0.59
H 0.61 -2.87 2.47
C 0.71 1.08 -1.23
H 0.87 1.84 -3.18
N -0.08 -2.51 1.83
C 0.13 -1.18 1.46
C -0.08 0.83 0.03
H 0.56 -0.56 2.24
C 0.24 1.71 -2.31

Bonds of each atom but hydrogen, with their lengths:
C3: H5 1.09, C13 1.34, C14 1.49
O6: H8 0.96, C14 1.42
C10: H7 1.09, C14 1.51, C16 1.34
N12: H1 1.00, H9 1.01, C13 1.40
C13: C3 1.34, N12 1.40, H15 1.09
C14: C3 1.49, H4 1.10, O6 1.42, C10 1.51
C16: H2 1.08, C10 1.34, H11 1.08

Double bonds: C3=C13, C10=C16

SMILES: C=C[C@@H](O)/C=C/N

Atoms in the order of the SMILES: C16, C10, C14, O6, C3, C13, N12


15
C4H7NO2S
H 0.24 1.31 -2.02
N 1.42 2.00 1.29
S -0.98 -0.42 -0.02
H 1.90 0.69 -2.03
C 0.74 0.06 -0.33
C 1.12 1.15 0.57
H 1.34 -0.82 -0.10
H -0.83 0.21 2.25
H -2.04 -1.06 1.92
O -1.15 -1.67 -0.70
H 0.55 -0.39 -2.42
C -1.03 -0.72 1.72
O -1.81 0.70 -0.32
H -0.31 -1.49 1.98
C 0.86 0.45 -1.80

Bonds of each atom but hydrogen, with their lengths:
N2: C6 1.15
S3: C5 1.81, O10 1.43, C12 1.77, O13 1.43
C5: S3 1.81, C6 1.46, H7 1.09, C15 1.53
C6: N2 1.15, C5 1.46
O10: S3 1.43
C12: S3 1.77, H8 1.09, H9 1.08, H14 1.09
O13: S3 1.43
C15: H1 1.08, H4 1.09, C5 1.53, H11 1.09

Double bonds: S3=O10, S3=O13
Triple bond: N2#C6

SMILES: C[C@@H](C#N)S(C)(=O)=O

Atoms in the order of the SMILES: C15, C5, C6, N2, S3, C12, O10, O13